Vibrations, computed (gas phase, harmonic)

**C=Cc1ccc(CCl)o1, C7H7ClO**

Vibrational wavenumbers, cm⁻¹: 50, 101, 119, 174, 232, 323, 356, 492, 579, 608, 655, 728, 742, 749, 807, 863, 903, 929, 981, 990, 1008, 1033, 1057, 1167, 1225, 1272, 1295, 1308, 1319, 1417, 1442, 1478, 1570, 1635, 1692, 3106, 3164, 3174, 3186, 3257, 3260, 3269
Zero-point energy: 76.8 kcal/mol
Entropy at 298.15 K (vibrations below 60 cm^-1 counted as 60): 386.5 J/(mol K)
Rotational constants (GHz): 2.646, 0.810, 0.663

**NN[C@@H]1CO[C@H](C(=O)Nc2ccc3c(OCCO)cccc3n2)C1, C16H20N4O4**

Vibrational wavenumbers, cm⁻¹: 14, 18, 31, 44, 52, 58, 68, 90, 113, 132, 146, 158, 175, 193, 210, 261, 266, 288, 298, 319, 322, 334, 380, 412, 433, 463, 469, 473, 493, 525, 528, 548, 563, 609, 632, 640, 693, 701, 732, 755, 761, 768, 810, 823, 841, 850, 866, 880, 888, 906, 911, 927, 940, 953, 960, 986, 1011, 1016, 1033, 1057, 1072, 1088, 1104, 1108, 1130, 1138, 1148, 1168, 1181, 1189, 1191, 1204, 1230, 1237, 1241, 1251, 1274, 1276, 1292, 1304, 1311, 1325, 1342, 1356, 1362, 1372, 1385, 1388, 1407, 1419, 1424, 1440, 1452, 1490, 1501, 1507, 1510, 1514, 1532, 1552, 1565, 1627, 1644, 1670, 1682, 1754, 2947, 3022, 3024, 3028, 3057, 3064, 3080, 3114, 3114, 3143, 3190, 3211, 3215, 3225, 3253, 3427, 3523, 3567, 3572, 3830
Zero-point energy: 227.0 kcal/mol
Entropy at 298.15 K (vibrations below 60 cm^-1 counted as 60): 654.0 J/(mol K)
Rotational constants (GHz): 0.550, 0.080, 0.074

**N#CC/C=C/C(=O)CCc1ccccc1, C13H13NO**

Vibrational wavenumbers, cm⁻¹: 17, 28, 41, 52, 72, 96, 151, 152, 205, 226, 251, 338, 351, 355, 405, 410, 520, 538, 561, 618, 629, 710, 731, 745, 767, 814, 840, 859, 877, 923, 951, 966, 987, 1004, 1008, 1016, 1018, 1022, 1050, 1067, 1100, 1122, 1160, 1175, 1198, 1235, 1242, 1279, 1302, 1318, 1336, 1340, 1363, 1371, 1407, 1455, 1466, 1488, 1496, 1534, 1633, 1655, 1693, 1760, 2304, 3021, 3053, 3055, 3061, 3089, 3109, 3167, 3168, 3172, 3176, 3186, 3195, 3207
Zero-point energy: 142.2 kcal/mol
Entropy at 298.15 K (vibrations below 60 cm^-1 counted as 60): 513.4 J/(mol K)
Rotational constants (GHz): 1.334, 0.201, 0.187